Acidities of CC(OC(F)(F)F)c1cnnnc1NO, calculated (isolated molecules, 298.15 K, ±0.03 eV):

| ion formed | atom | deprotonation enthalpy (eV) |
| --- | --- | --- |
| CC(OC(F)(F)F)c1cnnnc1[N-]O | N | 14.007 |
| CC(OC(F)(F)F)c1cnnnc1N[O-] | O | 14.388 |